Electron affinities of radicals, calculated (gas phase, 298.15 K, ±2 kJ/mol)

radical: anion | electron affinity (kJ/mol)
[NH]C=COCOC(F)(F)F: [NH-]C=COCOC(F)(F)F | 146.1
COC(=O)c1cccc(S(=O)(=O)[N]CC2CC2)c1: COC(=O)c1cccc(S(=O)(=O)[N-]CC2CC2)c1 | 328.9
O=C([N]c1cccnc1)C1CCCC1: O=C([N-]c1cccnc1)C1CCCC1 | 286.5
O=C(Nc1cccnc1)[C]1CCCC1: O=C(Nc1cccnc1)[C-]1CCCC1 | 166.4
C=C[C]1CNC1=O: C=C[C-]1CNC1=O | 167.5
C=CC1C[N]C1=O: C=CC1C[N-]C1=O | 276.9
[CH2]C(=O)Oc1cc(F)ccc1[N+](=O)[O-]: [CH2-]C(=O)Oc1cc(F)ccc1[N+](=O)[O-] | 255.6